**Bond strengths (computed, gas phase, 298.15 K, some bonds left out, machine-learned potential, ±1.8 kJ/mol)**

NC(=O)NC1CC1:

bond: radicals formed; bond dissociation enthalpy (kJ/mol)
C-N: N[C]=O + [NH]C1CC1; 375.3
N-H: NC(=O)[N]C1CC1 + [H]; 405.7
C-N: [NH2] + O=[C]NC1CC1; 408.9
C-H: NC(=O)N[C]1CC1 + [H]; 419.8
C-N: [NH]C(N)=O + [CH]1CC1; 423.5
N-H: [NH]C(=O)NC1CC1 + [H]; 454.8
C-H: NC(=O)NC1[CH]C1 + [H]; 459.5

NC(=O)NC1CO1:

C-N: N[C]=O + [NH]C1CO1; 382.2
C-N: [NH2] + O=[C]NC1CO1; 411.4
C-N: [NH]C(N)=O + [CH]1CO1; 418.7
C-H: NC(=O)N[C]1CO1 + [H]; 422.0
N-H: NC(=O)[N]C1CO1 + [H]; 427.4
C-H: NC(=O)NC1[CH]O1 + [H]; 429.1
N-H: [NH]C(=O)NC1CO1 + [H]; 456.2

NC(=O)NCC(=O)O:

C-H: NC(=O)N[CH]C(=O)O + [H]; 348.3
C-C: [CH2]NC(N)=O + O=[C]O; 362.2
C-N: [NH]C(N)=O + [CH2]C(=O)O; 367.7
C-N: N[C]=O + [NH]CC(=O)O; 396.1
C-N: [NH2] + O=[C]NCC(=O)O; 408.5
N-H: NC(=O)[N]CC(=O)O + [H]; 438.0
N-H: [NH]C(=O)NCC(=O)O + [H]; 453.3
C-O: NC(=O)NC[C]=O + [OH]; 461.0
O-H: NC(=O)NCC([O])=O + [H]; 465.3

NC(=O)NCCO:

C-C: [CH2]NC(N)=O + [CH2]O; 345.5
C-H: NC(=O)NC[CH]O + [H]; 385.5
C-N: [NH]C(N)=O + [CH2]CO; 393.0
C-H: NC(=O)N[CH]CO + [H]; 393.0
C-N: N[C]=O + [NH]CCO; 395.3
C-O: [CH2]CNC(N)=O + [OH]; 404.7
C-N: [NH2] + O=[C]NCCO; 408.2
N-H: NC(=O)[N]CCO + [H]; 430.0
O-H: NC(=O)NCC[O] + [H]; 441.2
N-H: [NH]C(=O)NCCO + [H]; 453.2

NC(=O)NCO:

C-O: [CH2]NC(N)=O + [OH]; 394.7
C-N: [NH]C(N)=O + [CH2]O; 397.3
C-H: NC(=O)N[CH]O + [H]; 397.4
C-N: N[C]=O + [NH]CO; 403.7
C-N: [NH2] + O=[C]NCO; 415.0
N-H: NC(=O)[N]CO + [H]; 440.3
O-H: NC(=O)NC[O] + [H]; 452.6
N-H: [NH]C(=O)NCO + [H]; 456.0

NC(=O)NCl:

Cl-N: [NH]C(N)=O + [Cl]; 260.5
C-N: N[C]=O + [NH]Cl; 339.0
N-H: NC(=O)[N]Cl + [H]; 393.4
N-H: [NH]C(=O)NCl + [H]; 466.5